Calculated proton affinities (isolated molecules, 298.15 K, ±1.9 kJ/mol):

**CC(O)CP(C)(C)=O**

ion formed: atom, proton affinity (kJ/mol)
CC(O)CP(C)(C)=[OH+]: O, 946.7

**Fc1cnoc1S**

Fc1c[nH+]oc1S: N, 834.8
Fc1cnoc1[SH2+]: S, 698.6

**CCCC(N)(O)OC**

CCCC([NH3+])(O)OC: N, 913.6